Conformers, computed (gas phase, atoms numbered as in the SMILES, hydrogens last, from a machine-learned potential, ±0.4 kJ/mol)

COC(=O)[C@@H]1C(=O)NC(=O)[C@@H]1F:

conformer: shape | energy above the lowest (kJ/mol)
1: C1-O2-C3-O4 -2°; O2-C3-C5-C6 48° | 0.0
2: C1-O2-C3-O4 1°; O2-C3-C5-C6 -140° | 0.6
3: C1-O2-C3-O4 175°; O2-C3-C5-C6 -153° | 35.2

COC(=O)[C@@H]1C(=O)NC(=O)[C@@H]1N:

1: C1-O2-C3-O4 -1°; O2-C3-C5-C6 -110°; C9-C11-N12-H19 -51° | 0.0
2: C1-O2-C3-O4 -3°; O2-C3-C5-C6 35°; C9-C11-N12-H19 43° | 4.4
3: C1-O2-C3-O4 0°; O2-C3-C5-C6 60°; C9-C11-N12-H19 71° | 5.5
4: C1-O2-C3-O4 4°; O2-C3-C5-C6 -149°; C9-C11-N12-H19 34° | 5.9

COC(=O)[C@@H]1C(=O)NC(=O)[C@@H]1N(C)C:

1: C1-O2-C3-O4 4°; O2-C3-C5-C6 -153°; C9-C11-N12-C13 84° | 0.0
2: C1-O2-C3-O4 -4°; O2-C3-C5-C6 45°; C9-C11-N12-C13 54° | 1.2
3: C1-O2-C3-O4 -2°; O2-C3-C5-C6 32°; C9-C11-N12-C13 87° | 3.8
4: C1-O2-C3-O4 0°; O2-C3-C5-C6 37°; C9-C11-N12-C13 -57° | 8.0

COC(=O)[C@@H]1C(=O)NC(=O)[C@@H]1O:

1: C1-O2-C3-O4 2°; O2-C3-C5-C6 -139°; C9-C11-O12-H19 23° | 0.0
2: C1-O2-C3-O4 -3°; O2-C3-C5-C6 47°; C9-C11-O12-H19 29° | 1.1
3: C1-O2-C3-O4 -4°; O2-C3-C5-C6 -82°; C9-C11-O12-H19 -148°; hydrogen bond O12-H···O4 1.86 Å | 7.2

COC(=O)[C@@H]1C(=O)NC(=O)[C@H]1OC(F)(F)F:

1: C1-O2-C3-O4 -2°; O2-C3-C5-C6 -96°; C9-C11-O12-C13 -155°; C11-O12-C13-F14 -58° | 0.0
2: C1-O2-C3-O4 1°; O2-C3-C5-C6 72°; C9-C11-O12-C13 -149°; C11-O12-C13-F14 -176° | 5.9

COC(=O)[C@@H]1C(=O)NC(=O)[C@H]1[S@@](C)=O:

1: C1-O2-C3-O4 -3°; O2-C3-C5-C6 -85°; C9-C11-S12-C13 -63° | 0.0
2: C1-O2-C3-O4 -2°; O2-C3-C5-C6 -87°; C9-C11-S12-C13 47° | 2.2
3: C1-O2-C3-O4 2°; O2-C3-C5-C6 58°; C9-C11-S12-C13 -65° | 5.0